Conformers, calculated (isolated molecules, atoms numbered as in the SMILES, hydrogens last, machine-learned potential, ±0.4 kJ/mol):

**c1cc(/N=N/c2ccc3c4c(ccc3c2)CCC4)nnn1**

conformer: shape, energy above the lowest (kJ/mol)
- 1: C2-C3-N4-N5 11°; N4-N5-C6-C7 0°, 0.0
- 2: C2-C3-N4-N5 -6°; N4-N5-C6-C7 -180°, 5.2

**COCCC(=O)Cc1ccc([N+](=O)[O-])cc1**

- 1: C1-O2-C3-C4 -178°; O2-C3-C4-C5 62°; C3-C4-C5-O6 79°; C4-C5-C7-C8 -70°; C5-C7-C8-C9 111°, 0.0
- 2: C1-O2-C3-C4 177°; O2-C3-C4-C5 -61°; C3-C4-C5-O6 -73°; C4-C5-C7-C8 -172°; C5-C7-C8-C9 114°, 0.7
- 3: C1-O2-C3-C4 180°; O2-C3-C4-C5 -67°; C3-C4-C5-O6 -93°; C4-C5-C7-C8 56°; C5-C7-C8-C9 -97°, 0.8
- 4: C1-O2-C3-C4 175°; O2-C3-C4-C5 -66°; C3-C4-C5-O6 -52°; C4-C5-C7-C8 -72°; C5-C7-C8-C9 108°, 1.0
- 5: C1-O2-C3-C4 175°; O2-C3-C4-C5 -67°; C3-C4-C5-O6 -37°; C4-C5-C7-C8 -69°; C5-C7-C8-C9 -55°, 1.4

**CP(C)CCCCCl**

- 1: C1-P2-C4-C5 -72°; P2-C4-C5-C6 -55°; C4-C5-C6-C7 -52°; C5-C6-C7-Cl8 -59°, 0.0
- 2: C1-P2-C4-C5 -74°; P2-C4-C5-C6 -172°; C4-C5-C6-C7 -58°; C5-C6-C7-Cl8 -59°, 0.2
- 3: C1-P2-C4-C5 175°; P2-C4-C5-C6 177°; C4-C5-C6-C7 -179°; C5-C6-C7-Cl8 -65°, 0.2
- 4: C1-P2-C4-C5 177°; P2-C4-C5-C6 178°; C4-C5-C6-C7 -179°; C5-C6-C7-Cl8 -180°, 1.2
- 5: C1-P2-C4-C5 -77°; P2-C4-C5-C6 -70°; C4-C5-C6-C7 178°; C5-C6-C7-Cl8 64°, 1.5